# Calculated reaction thermochemistry (isolated molecules, 298.15 K, ±0.8 kcal/mol)

reaction,type,heat of reaction (kcal/mol),ΔG (kcal/mol),log10 K
CCc1cccc(NC[N+](=O)[O-])c1 + ClCl (chlorine) = O=[N+]([O-])CNc1cccc(CCCl)c1 + Cl (hydrogen chloride),chlorination of a saturated carbon,-28.5,-27.9,20.5
CCc1cccc(NC[N+](=O)[O-])c1 + O[N+](=O)[O-] (nitric acid) = CCc1cc(NC[N+](=O)[O-])ccc1[N+](=O)[O-] + O (water),nitration of the aromatic ring with nitric acid,-28.5,-26.4,19.4
CCc1cccc(NCc2ccccc2)c1 + ClCl (chlorine) = CCc1cccc(NC(Cl)c2ccccc2)c1 + Cl (hydrogen chloride),chlorination of a saturated carbon,-32.6,-32.3,23.7
CCc1cccc(NCc2ccccc2)c1 + C (methane) = CCc1cccc(NC)c1 + Cc1ccccc1 (toluene),exchange of groups with methane,4.5,0.8,-0.6
CN(C)CNc1cccc(Br)c1 + ClCl (chlorine) = CN(C)C(Cl)Nc1cccc(Br)c1 + Cl (hydrogen chloride),chlorination of a saturated carbon,-35.5,-34.7,25.4
CN(C)CNc1cccc(Br)c1 + ClCl (chlorine) = CN(C)CNc1cccc(Br)c1Cl + Cl (hydrogen chloride),chlorination of the aromatic ring,-28.7,-27.9,20.4
CN(C)CNc1cccc(C#N)c1 + ClCl (chlorine) = CN(C)CNc1cc(Cl)cc(C#N)c1 + Cl (hydrogen chloride),chlorination of the aromatic ring,-28.4,-27.9,20.5
CN(C)CNc1cccc(C#N)c1 + ClCl (chlorine) = CN(C)CNc1ccc(Cl)c(C#N)c1 + Cl (hydrogen chloride),chlorination of the aromatic ring,-26.8,-26.3,19.3
CN(C)CNc1cccc(C(F)(F)F)c1 + C (methane) = Cc1cccc(NCN(C)C)c1 + FC(F)F (fluoroform),exchange of groups with methane,6.3,3.7,-2.7
CN(C)CNc1cccc(C(F)(F)F)c1 + ClCl (chlorine) = CN(C)CNc1ccc(Cl)c(C(F)(F)F)c1 + Cl (hydrogen chloride),chlorination of the aromatic ring,-25.8,-25.2,18.4
CN(C)CNc1cccc(C(N)=O)c1 + ClCl (chlorine) = CN(C)CNc1cc(Cl)cc(C(N)=O)c1 + Cl (hydrogen chloride),chlorination of the aromatic ring,-29.3,-28.9,21.2
CN(C)CNc1cccc(C(N)=O)c1 + ClCl (chlorine) = CN(C)C(Cl)Nc1cccc(C(N)=O)c1 + Cl (hydrogen chloride),chlorination of a saturated carbon,-35.5,-35.0,25.6